One bond to hydrogen stretched or pressed: calculated positions (Å) and forces (eV/Å, ±0.009); atoms in the order of the SMILES, hydrogens last

molecule	bond	relaxed length (Å)	length (Å)	force on H, away from its neighbour (eV/Å)	energy above the relaxed shape (eV)
Cl[C@H](Br)CCc1ccccc1	C4–H13	1.091	1.004	3.676	0.147
O=C(/C=C(\O)c1ccc(F)cc1)CC1CC1	C13–H24	1.090	1.307	-3.947	0.527

**Cl[C@H](Br)CCc1ccccc1**

atom	x (Å)	y (Å)	z (Å)	Fx (eV/Å)	Fy (eV/Å)	Fz (eV/Å)
Cl1	-1.467	-1.059	-2.839	-0.014	0.000	-0.003
C2	-0.810	0.467	-2.216	-0.029	-0.081	-0.020
Br3	-1.268	1.922	-3.417	0.016	0.001	0.011
C4	0.690	0.395	-2.032	-1.057	-3.117	-1.082
C5	1.110	-0.655	-0.999	0.003	-0.088	-0.025
C6	0.500	-0.405	0.354	0.005	0.001	0.014
C7	-0.550	-1.194	0.824	-0.002	0.011	-0.016
C8	-1.143	-0.930	2.055	-0.024	-0.014	0.016
C9	-0.692	0.128	2.834	-0.003	0.016	0.019
C10	0.357	0.920	2.377	-0.002	0.017	0.019
C11	0.947	0.653	1.148	-0.003	0.009	-0.010
H12	-1.334	0.677	-1.291	0.001	0.000	-0.005
H13	0.992	1.305	-1.733	1.119	3.323	1.104
H14	1.154	0.191	-2.997	-0.032	-0.063	0.001
H15	2.199	-0.633	-0.925	-0.021	0.007	0.001
H16	0.830	-1.646	-1.353	0.016	0.004	0.013
H17	-0.908	-2.015	0.216	0.000	-0.007	-0.003
H18	-1.956	-1.551	2.403	0.012	0.007	-0.009
H19	-1.154	0.336	3.789	0.013	-0.008	-0.015
H20	0.716	1.743	2.980	-0.002	-0.016	-0.010
H21	1.764	1.272	0.800	0.005	-0.003	0.000

**O=C(/C=C(\O)c1ccc(F)cc1)CC1CC1**

atom	x (Å)	y (Å)	z (Å)	Fx (eV/Å)	Fy (eV/Å)	Fz (eV/Å)
O1	2.916	-1.000	0.369	-0.023	0.073	-0.040
C2	1.704	-1.263	0.418	0.293	-0.120	0.099
C3	0.707	-0.348	-0.078	-0.054	-0.042	0.002
C4	1.073	0.846	-0.633	-0.004	-0.010	0.016
O5	2.346	1.203	-0.736	0.005	0.018	-0.012
C6	0.125	1.829	-1.182	-0.031	0.010	-0.010
C7	0.593	2.823	-2.044	0.022	-0.023	0.005
C8	-0.278	3.754	-2.594	-0.017	0.027	-0.005
C9	-1.617	3.682	-2.259	-0.016	-0.014	0.008
F10	-2.465	4.580	-2.779	0.003	0.003	-0.005
C11	-2.116	2.719	-1.398	0.001	0.005	0.002
C12	-1.236	1.792	-0.862	0.029	0.001	-0.004
C13	1.253	-2.579	1.005	2.682	-1.659	1.123
C14	0.282	-2.418	2.148	0.199	-0.093	0.039
C15	-1.199	-2.404	1.891	-0.003	-0.039	-0.017
C16	-0.559	-3.593	2.555	-0.007	0.018	-0.004
H17	-0.332	-0.627	-0.030	0.002	0.011	-0.005
H18	2.868	0.449	-0.345	0.006	-0.020	0.005
H19	1.644	2.857	-2.286	-0.001	-0.001	0.006
H20	0.066	4.525	-3.267	-0.001	-0.009	0.007
H21	-3.168	2.711	-1.154	0.014	0.000	-0.005
H22	-1.611	1.049	-0.173	-0.003	-0.003	0.003
H23	0.777	-3.165	0.213	0.130	-0.101	0.040
H24	2.327	-3.218	1.389	-3.224	1.934	-1.202
H25	0.630	-1.785	2.954	-0.003	0.001	-0.014
H26	-1.530	-2.526	0.871	-0.016	-0.007	-0.027
H27	-1.816	-1.757	2.496	0.008	0.021	-0.004
H28	-0.460	-4.497	1.972	0.009	0.015	0.001
H29	-0.743	-3.747	3.606	-0.001	0.005	-0.002